Computed bond lengths and angles (gas phase, atoms numbered as in the SMILES, hydrogens last):

**O=C1N[C@H](c2ccc(F)cc2)[C@@H]1B(O)O**

bond: length (Å)
O1=C2: 1.209
C2-N3: 1.365
N3-C4: 1.472
C4-C5: 1.502
C5:C6: 1.392
C6:C7: 1.390
C7:C8: 1.382
C8-F9: 1.342
C8:C10: 1.383
C10:C11: 1.389
C4-C12: 1.567
C12-B13: 1.583
B13-O14: 1.357
B13-O15: 1.358
C12-C2: 1.524
C11:C5: 1.395
N3-H16: 1.008
C4-H17: 1.089
C6-H18: 1.082
C7-H19: 1.079
C10-H20: 1.080
C11-H21: 1.083
C12-H22: 1.092
O14-H23: 0.960
O15-H24: 0.966

angle: value (degrees)
O1-C2-N3: 133.2
O1-C2-C12: 134.1
N3-C2-C12: 92.5
C2-N3-C4: 95.0
N3-C4-C5: 115.2
N3-C4-C12: 86.8
C5-C4-C12: 116.4
C4-C5-C6: 119.8
C4-C5-C11: 121.1
C6-C5-C11: 119.0
C5-C6-C7: 121.0
C6-C7-C8: 118.4
C7-C8-F9: 118.9
C7-C8-C10: 122.3

**CC(=O)OC[C@H](N=O)C(F)F**

bond: length (Å)
C1-C2: 1.496
C2=O3: 1.202
C2-O4: 1.356
O4-C5: 1.425
C5-C6: 1.524
C6-N7: 1.491
N7=O8: 1.204
C6-C9: 1.511
C9-F10: 1.354
C9-F11: 1.355
C1-H12: 1.088
C1-H13: 1.084
C1-H14: 1.088
C5-H15: 1.088
C5-H16: 1.087
C6-H17: 1.089
C9-H18: 1.090

angle: value (degrees)
C1-C2-O3: 126.4
C1-C2-O4: 110.7
O3-C2-O4: 122.9
C2-O4-C5: 115.3
O4-C5-C6: 110.7
C5-C6-N7: 106.9
C5-C6-C9: 110.7
N7-C6-C9: 106.7
C6-N7-O8: 112.9
C6-C9-F10: 109.3
C6-C9-F11: 109.7
F10-C9-F11: 107.7

**C#Cc1[nH]nc(NS(=O)(=O)c2cncn2C)c1C(=O)O**

bond: length (Å)
C1#C2: 1.205
C2-C3: 1.415
C3:N4: 1.345
N4:N5: 1.353
N5:C6: 1.324
C6-N7: 1.379
N7-S8: 1.649
S8=O9: 1.422
S8=O10: 1.422
S8-C11: 1.731
C11:C12: 1.377
C12:N13: 1.361
N13:C14: 1.320
C14:N15: 1.351
N15-C16: 1.455
C6:C17: 1.418
C17-C18: 1.452
C18=O19: 1.213
C18-O20: 1.340
C17:C3: 1.392
N15:C11: 1.379
C1-H21: 1.062
N4-H22: 1.004
N7-H23: 1.014
C12-H24: 1.076
C14-H25: 1.077
C16-H26: 1.087
C16-H27: 1.084
C16-H28: 1.086
O20-H29: 0.966

angle: value (degrees)
C1-C2-C3: 178.3
C2-C3-N4: 121.7
C2-C3-C17: 132.6
N4-C3-C17: 105.7
C3-N4-N5: 114.0
N4-N5-C6: 103.9
N5-C6-N7: 123.6
N5-C6-C17: 112.1
N7-C6-C17: 124.4
C6-N7-S8: 125.0
N7-S8-O9: 103.2
N7-S8-O10: 108.6
N7-S8-C11: 105.7
O9-S8-O10: 122.2

**C=C([SiH3])CO/C=C\C#N**

bond: length (Å)
C1=C2: 1.338
C2-Si3: 1.866
C2-C4: 1.503
C4-O5: 1.440
O5-C6: 1.334
C6=C7: 1.346
C7-C8: 1.421
C8#N9: 1.160
C1-H10: 1.082
C1-H11: 1.084
Si3-H12: 1.475
Si3-H13: 1.476
Si3-H14: 1.477
C4-H15: 1.089
C4-H16: 1.088
C6-H17: 1.081
C7-H18: 1.079

angle: value (degrees)
C1-C2-Si3: 121.1
C1-C2-C4: 120.1
Si3-C2-C4: 118.8
C2-C4-O5: 111.0
C4-O5-C6: 119.8
O5-C6-C7: 131.9
C6-C7-C8: 128.4
C7-C8-N9: 176.9

**CS[C@H]1CN[C@](C(F)F)(N(C)C)[C@](OC(F)(F)F)(C(F)(F)F)C1**

bond: length (Å)
C1-S2: 1.804
S2-C3: 1.810
C3-C4: 1.515
C4-N5: 1.463
N5-C6: 1.447
C6-C7: 1.552
C7-F8: 1.362
C7-F9: 1.361
C6-N10: 1.469
N10-C11: 1.454
N10-C12: 1.457
C6-C13: 1.574
C13-O14: 1.445
O14-C15: 1.347
C15-F16: 1.323
C15-F17: 1.335
C15-F18: 1.327
C13-C19: 1.565
C19-F20: 1.342
C19-F21: 1.328
C19-F22: 1.327
C13-C23: 1.530
C23-C3: 1.521
C1-H24: 1.087
C1-H25: 1.087
C1-H26: 1.087
C3-H27: 1.091
C4-H28: 1.088
C4-H29: 1.094
N5-H30: 1.010
C7-H31: 1.083
C11-H32: 1.084
C11-H33: 1.099
C11-H34: 1.088
C12-H35: 1.085
C12-H36: 1.089
C12-H37: 1.099
C23-H38: 1.087
C23-H39: 1.085

angle: value (degrees)
C1-S2-C3: 102.4
S2-C3-C4: 112.5
S2-C3-C23: 112.2
C4-C3-C23: 109.2
C3-C4-N5: 109.3
C4-N5-C6: 119.7
N5-C6-C7: 111.1
N5-C6-N10: 108.4
N5-C6-C13: 108.8
C7-C6-N10: 108.7
C7-C6-C13: 110.2
N10-C6-C13: 109.6
C6-C7-F8: 106.9
C6-C7-F9: 112.2

**CS[C@H]1CN[C@](C(F)F)(N(C)C)[C@@](OC(F)(F)F)(C(F)(F)F)C1**

bond: length (Å)
C1-S2: 1.802
S2-C3: 1.809
C3-C4: 1.525
C4-N5: 1.464
N5-C6: 1.452
C6-C7: 1.551
C7-F8: 1.360
C7-F9: 1.352
C6-N10: 1.468
N10-C11: 1.461
N10-C12: 1.461
C6-C13: 1.603
C13-O14: 1.438
O14-C15: 1.345
C15-F16: 1.326
C15-F17: 1.329
C15-F18: 1.335
C13-C19: 1.539
C19-F20: 1.335
C19-F21: 1.343
C19-F22: 1.325
C13-C23: 1.534
C23-C3: 1.524
C1-H24: 1.087
C1-H25: 1.089
C1-H26: 1.087
C3-H27: 1.093
C4-H28: 1.086
C4-H29: 1.089
N5-H30: 1.011
C7-H31: 1.082
C11-H32: 1.093
C11-H33: 1.088
C11-H34: 1.085
C12-H35: 1.088
C12-H36: 1.097
C12-H37: 1.084
C23-H38: 1.085
C23-H39: 1.088

angle: value (degrees)
C1-S2-C3: 99.8
S2-C3-C4: 112.8
S2-C3-C23: 107.4
C4-C3-C23: 110.8
C3-C4-N5: 113.2
C4-N5-C6: 117.0
N5-C6-C7: 108.4
N5-C6-N10: 108.7
N5-C6-C13: 107.2
C7-C6-N10: 108.4
C7-C6-C13: 114.4
N10-C6-C13: 109.6
C6-C7-F8: 114.4
C6-C7-F9: 107.7